## Computed isomers (isolated molecules, 298.15 K, machine-learned potential, ±1 kJ/mol)

### C7H14N2O

isomer	enthalpy above the lowest of these (kJ/mol)
C1C[C@H]2NCO[C@H]2CCN1	8.7
C1C[C@H]2NCO[C@@H]2CCN1	0.0

### C11H9ClN2O

isomer	enthalpy above the lowest of these (kJ/mol)
N#CC[C@H]1C(=O)N[C@H]1c1ccc(Cl)cc1	0.4
N#CC[C@H]1C(=O)N[C@@H]1c1ccc(Cl)cc1	0.0

### C6H10BrCl

isomer	enthalpy above the lowest of these (kJ/mol)
ClCC[C@H](Br)C1CC1	117.1
ClC[C@H](Br)C1CCC1	114.7
Cl[C@@H]1CC[C@@H](Br)CC1	0.0
C=C(C)C[C@H](Br)CCl	86.9
Cl[C@H]1CCCC[C@@H]1Br	6.1